Torsional energies, computed (isolated molecules, the rest relaxed at each angle, atoms numbered as in the SMILES, hydrogens last, ±0.4 kJ/mol)

**O=C1C=C(C(F)(F)F)C(=O)O1**

{"c3_c4_c5_f6_angle_degrees": -150, "relative_energy_kj_per_mol": 4}
{"c3_c4_c5_f6_angle_degrees": -120, "relative_energy_kj_per_mol": 0}
{"c3_c4_c5_f6_angle_degrees": -90, "relative_energy_kj_per_mol": 4}
{"c3_c4_c5_f6_angle_degrees": -60, "relative_energy_kj_per_mol": 10}
{"c3_c4_c5_f6_angle_degrees": -30, "relative_energy_kj_per_mol": 4}
{"c3_c4_c5_f6_angle_degrees": 0, "relative_energy_kj_per_mol": 0}
{"c3_c4_c5_f6_angle_degrees": 30, "relative_energy_kj_per_mol": 4}
{"c3_c4_c5_f6_angle_degrees": 60, "relative_energy_kj_per_mol": 10}
{"c3_c4_c5_f6_angle_degrees": 90, "relative_energy_kj_per_mol": 4}
{"c3_c4_c5_f6_angle_degrees": 120, "relative_energy_kj_per_mol": 0}
{"c3_c4_c5_f6_angle_degrees": 150, "relative_energy_kj_per_mol": 4}
{"c3_c4_c5_f6_angle_degrees": 180, "relative_energy_kj_per_mol": 10}

**CS(=O)(=O)/C=C/[N+](=O)[O-]**

{"c1_s2_c5_c6_angle_degrees": -150, "relative_energy_kj_per_mol": 6}
{"c1_s2_c5_c6_angle_degrees": -120, "relative_energy_kj_per_mol": 0}
{"c1_s2_c5_c6_angle_degrees": -90, "relative_energy_kj_per_mol": 4}
{"c1_s2_c5_c6_angle_degrees": -60, "relative_energy_kj_per_mol": 12}
{"c1_s2_c5_c6_angle_degrees": -30, "relative_energy_kj_per_mol": 12}
{"c1_s2_c5_c6_angle_degrees": 0, "relative_energy_kj_per_mol": 9}
{"c1_s2_c5_c6_angle_degrees": 30, "relative_energy_kj_per_mol": 12}
{"c1_s2_c5_c6_angle_degrees": 60, "relative_energy_kj_per_mol": 12}
{"c1_s2_c5_c6_angle_degrees": 90, "relative_energy_kj_per_mol": 4}
{"c1_s2_c5_c6_angle_degrees": 120, "relative_energy_kj_per_mol": 0}
{"c1_s2_c5_c6_angle_degrees": 150, "relative_energy_kj_per_mol": 6}
{"c1_s2_c5_c6_angle_degrees": 180, "relative_energy_kj_per_mol": 13}

**C/N=C(/C)[Si](C)(C)C**

{"n2_c3_si5_c6_angle_degrees": -150, "relative_energy_kj_per_mol": 3}
{"n2_c3_si5_c6_angle_degrees": -120, "relative_energy_kj_per_mol": 7}
{"n2_c3_si5_c6_angle_degrees": -90, "relative_energy_kj_per_mol": 3}
{"n2_c3_si5_c6_angle_degrees": -60, "relative_energy_kj_per_mol": 0}
{"n2_c3_si5_c6_angle_degrees": -30, "relative_energy_kj_per_mol": 4}
{"n2_c3_si5_c6_angle_degrees": 0, "relative_energy_kj_per_mol": 7}
{"n2_c3_si5_c6_angle_degrees": 30, "relative_energy_kj_per_mol": 4}
{"n2_c3_si5_c6_angle_degrees": 60, "relative_energy_kj_per_mol": 0}
{"n2_c3_si5_c6_angle_degrees": 90, "relative_energy_kj_per_mol": 3}
{"n2_c3_si5_c6_angle_degrees": 120, "relative_energy_kj_per_mol": 7}
{"n2_c3_si5_c6_angle_degrees": 150, "relative_energy_kj_per_mol": 3}
{"n2_c3_si5_c6_angle_degrees": 180, "relative_energy_kj_per_mol": 0}

**O=C=C/C=C/[C@@H]1CO1**

{"c2_c3_c4_c5_angle_degrees": -150, "relative_energy_kj_per_mol": 6}
{"c2_c3_c4_c5_angle_degrees": -120, "relative_energy_kj_per_mol": 19}
{"c2_c3_c4_c5_angle_degrees": -90, "relative_energy_kj_per_mol": 22}
{"c2_c3_c4_c5_angle_degrees": -60, "relative_energy_kj_per_mol": 14}
{"c2_c3_c4_c5_angle_degrees": -30, "relative_energy_kj_per_mol": 8}
{"c2_c3_c4_c5_angle_degrees": 0, "relative_energy_kj_per_mol": 6}
{"c2_c3_c4_c5_angle_degrees": 30, "relative_energy_kj_per_mol": 7}
{"c2_c3_c4_c5_angle_degrees": 60, "relative_energy_kj_per_mol": 13}
{"c2_c3_c4_c5_angle_degrees": 90, "relative_energy_kj_per_mol": 22}
{"c2_c3_c4_c5_angle_degrees": 120, "relative_energy_kj_per_mol": 19}
{"c2_c3_c4_c5_angle_degrees": 150, "relative_energy_kj_per_mol": 6}
{"c2_c3_c4_c5_angle_degrees": 180, "relative_energy_kj_per_mol": 0}

**FCCBr**

{"f1_c2_c3_br4_angle_degrees": -150, "relative_energy_kj_per_mol": 8}
{"f1_c2_c3_br4_angle_degrees": -120, "relative_energy_kj_per_mol": 16}
{"f1_c2_c3_br4_angle_degrees": -90, "relative_energy_kj_per_mol": 8}
{"f1_c2_c3_br4_angle_degrees": -60, "relative_energy_kj_per_mol": 4}
{"f1_c2_c3_br4_angle_degrees": -30, "relative_energy_kj_per_mol": 18}
{"f1_c2_c3_br4_angle_degrees": 0, "relative_energy_kj_per_mol": 30}
{"f1_c2_c3_br4_angle_degrees": 30, "relative_energy_kj_per_mol": 18}
{"f1_c2_c3_br4_angle_degrees": 60, "relative_energy_kj_per_mol": 4}
{"f1_c2_c3_br4_angle_degrees": 90, "relative_energy_kj_per_mol": 8}
{"f1_c2_c3_br4_angle_degrees": 120, "relative_energy_kj_per_mol": 16}
{"f1_c2_c3_br4_angle_degrees": 150, "relative_energy_kj_per_mol": 8}
{"f1_c2_c3_br4_angle_degrees": 180, "relative_energy_kj_per_mol": 0}

**O=[N+]([O-])Cc1ccncc1**

{"n2_c4_c5_c6_angle_degrees": -150, "relative_energy_kj_per_mol": 3}
{"n2_c4_c5_c6_angle_degrees": -120, "relative_energy_kj_per_mol": 1}
{"n2_c4_c5_c6_angle_degrees": -90, "relative_energy_kj_per_mol": 0}
{"n2_c4_c5_c6_angle_degrees": -60, "relative_energy_kj_per_mol": 1}
{"n2_c4_c5_c6_angle_degrees": -30, "relative_energy_kj_per_mol": 3}
{"n2_c4_c5_c6_angle_degrees": 0, "relative_energy_kj_per_mol": 4}
{"n2_c4_c5_c6_angle_degrees": 30, "relative_energy_kj_per_mol": 3}
{"n2_c4_c5_c6_angle_degrees": 60, "relative_energy_kj_per_mol": 1}
{"n2_c4_c5_c6_angle_degrees": 90, "relative_energy_kj_per_mol": 0}
{"n2_c4_c5_c6_angle_degrees": 120, "relative_energy_kj_per_mol": 1}
{"n2_c4_c5_c6_angle_degrees": 150, "relative_energy_kj_per_mol": 3}
{"n2_c4_c5_c6_angle_degrees": 180, "relative_energy_kj_per_mol": 4}